Computed enthalpies of isomers (isolated molecules, 298.15 K):

**C13H15N3O2S (±1.2 kJ/mol)**

isomer	enthalpy above the lowest of these (kJ/mol)
COc1nccc2sc(NC[C@@H]3[C@H]4CCO[C@H]43)nc12	0
COc1nccc2sc(NC[C@@H]3[C@@H]4CCO[C@H]34)nc12	3

**C13H22N2O2S (±3 kJ/mol)**

isomer	enthalpy above the lowest of these (kJ/mol)
C[C@@H]1C[C@@H]2[C@@H](CC[C@H]2O[C@H]2CCS[C@H]2C(N)=O)N1	0
COC(=O)C[C@@]1(C#N)C[C@@H](SC)C[C@@H](N(C)C)C1	80
NC(=O)[C@@]12C[C@H](O)CCNC[C@@]1(S)C[C@@H]1C[C@@H]1C2	118
C[C@@H]1CCC[C@]23OCSC[C@@]2(/C=N/O)CNC[C@H]13	217
O=S(=O)(N[C@@]12CC[C@@H]1CNC2)[C@@H]1CCC[C@@H]2C[C@@H]21	218
CO[C@@H]1CSCC[C@@H]2[C@@H]1N[C@@]1(/C=N/O)CCC[C@@H]21	245

**C6H13ClOSi (±0.8 kJ/mol)**

isomer	enthalpy above the lowest of these (kJ/mol)
C[Si](C)(C)/C=C/[C@@H](O)Cl	0
C[Si](C)(C)/C=C\[C@@H](O)Cl	9

**C9H10N2 (±2 kJ/mol)**

isomer	enthalpy above the lowest of these (kJ/mol)
N=C/C=C/c1ccc(N)cc1	0
N/C=C/C=C/c1ccncc1	28
C/C=C/C=N\c1ccncc1	46
NC=C=Cc1ccc(N)cc1	80

**C11H22BrN2O2P (±1.1 kJ/mol)**

isomer	enthalpy above the lowest of these (kJ/mol)
CP(C)[C@@H]1CCC[C@H]([C@@](C)(Br)C[N+](=O)[O-])CN1	0
CP(C)[C@@H]1CCC[C@H]([C@](C)(Br)C[N+](=O)[O-])CN1	0
CP(C)[C@@H]1CCC[C@@H]([C@@](C)(Br)C[N+](=O)[O-])CN1	1
CP(C)[C@@H]1CCC[C@@H]([C@](C)(Br)C[N+](=O)[O-])CN1	3

**C7H11NO3 (±2 kJ/mol)**

isomer	enthalpy above the lowest of these (kJ/mol)
COC/C=C/C=N/CC(=O)O	0
C=C(CO/C=C/CO)C(N)=O	5
CN(C)c1cc(CO)oc1O	30
NC/C=C/C(=O)OC[C@@H]1CO1	59
CC(=O)CC(CC(C)=O)N=O	99

**C13H20N4O2S2 (±1.3 kJ/mol)**

isomer	enthalpy above the lowest of these (kJ/mol)
O=S(=O)(Nc1cncnc1)[C@@]12CSCC[C@@H]1CCCCN2	0
O=S(=O)(Nc1cncnc1)[C@@]12CSCC[C@H]1CCCCN2	3

**C9H8ClF (±0.9 kJ/mol)**

isomer	enthalpy above the lowest of these (kJ/mol)
C/C(Cl)=C/c1ccc(F)cc1	0
C/C(Cl)=C\c1ccc(F)cc1	2